Reaction thermochemistry (computed, gas phase, 298.15 K, machine-learned potential, ±0.03 eV)

reaction: type, heat of reaction (eV), ΔG (eV)
- CCO (ethanol) + Cc1ccnnn1 ⇌ OCCc1ccnnn1 + C (methane): reverse of the exchange of groups with methane, -0.196, -0.054
- O=[N+]([O-])c1cnsc1CCO + O (water) ⇌ OCCc1ccns1 + O[N+](=O)[O-] (nitric acid): reverse of the nitration of the aromatic ring with nitric acid, 1.175, 1.085
- CCc1ccoc1 + CO (methanol) ⇌ OCCc1ccoc1 + C (methane): reverse of the exchange of groups with methane, -0.276, -0.178
- Cc1cncc(CCO)n1 + FCF ⇌ OCCc1cncc(C(F)F)n1 + C (methane): reverse of the exchange of groups with methane, -0.099, -0.006
- OCCc1nc(S)cnc1Cl + Cl (hydrogen chloride) ⇌ OCCc1cncc(S)n1 + ClCl (chlorine): reverse of the chlorination of the aromatic ring, 1.287, 1.264